Computed conformers (isolated molecules, atoms numbered as in the SMILES, hydrogens last, from a machine-learned potential, ±0.4 kJ/mol)

**CCO[C@@H]1[C@@H](C(=O)N[C@@H]2COC[C@@H]2P(C)C)[C@@H](SC)CC[C@H]1F**

conformer: shape | ΔE (kJ/mol)
- 1: C1-C2-O3-C4 55°; C2-O3-C4-C5 -172°; C4-C5-C6-O7 165°; C5-C6-N8-C9 179°; C6-N8-C9-C10 -93°; O3 on C4 equatorial; C6 on C5 equatorial; S18 on C17 axial; F23 on C22 equatorial; hydrogen bond N8-H···O3 1.95 Å | 0.0
- 2: C1-C2-O3-C4 178°; C2-O3-C4-C5 -135°; C4-C5-C6-O7 23°; C5-C6-N8-C9 -161°; C6-N8-C9-C10 -160°; O3 on C4 equatorial; C6 on C5 equatorial; S18 on C17 axial; F23 on C22 equatorial | 7.8
- 3: C1-C2-O3-C4 -177°; C2-O3-C4-C5 -148°; C4-C5-C6-O7 156°; C5-C6-N8-C9 -178°; C6-N8-C9-C10 -164°; O3 on C4 equatorial; C6 on C5 equatorial; S18 on C17 axial; F23 on C22 equatorial; hydrogen bond N8-H···O3 1.89 Å | 9.6
- 4: C1-C2-O3-C4 175°; C2-O3-C4-C5 -162°; C4-C5-C6-O7 -171°; C5-C6-N8-C9 173°; C6-N8-C9-C10 -74°; O3 on C4 equatorial; C6 on C5 equatorial; S18 on C17 axial; F23 on C22 equatorial | 13.0
- 5: C1-C2-O3-C4 -177°; C2-O3-C4-C5 -150°; C4-C5-C6-O7 119°; C5-C6-N8-C9 -179°; C6-N8-C9-C10 -128°; O3 on C4 axial; C6 on C5 axial; S18 on C17 equatorial; F23 on C22 axial | 13.2

**CCO[C@@H]1[C@@H](C(=O)N[C@@H]2COC[C@@H]2P(C)C)[C@H](SC)CC[C@H]1F**

- 1: C1-C2-O3-C4 179°; C2-O3-C4-C5 -140°; C4-C5-C6-O7 73°; C5-C6-N8-C9 172°; C6-N8-C9-C10 -123°; O3 on C4 equatorial; C6 on C5 equatorial; S18 on C17 equatorial; F23 on C22 equatorial | 0.0
- 2: C1-C2-O3-C4 -180°; C2-O3-C4-C5 -152°; C4-C5-C6-O7 33°; C5-C6-N8-C9 -169°; C6-N8-C9-C10 -163° | 10.8
- 3: C1-C2-O3-C4 177°; C2-O3-C4-C5 -137°; C4-C5-C6-O7 27°; C5-C6-N8-C9 -172°; C6-N8-C9-C10 -173° | 16.9
- 4: C1-C2-O3-C4 79°; C2-O3-C4-C5 -154°; C4-C5-C6-O7 67°; C5-C6-N8-C9 177°; C6-N8-C9-C10 -65° | 23.0

**CCO[C@@H]1[C@@H](C(=O)N[C@@H]2CCCCS2)CCC[C@@H]1F**

- 1: C1-C2-O3-C4 56°; C2-O3-C4-C5 -166°; C4-C5-C6-O7 -26°; C5-C6-N8-C9 -173°; C6-N8-C9-C10 -145°; O3 on C4 axial; C6 on C5 axial; F19 on C18 equatorial; N8 on C9 equatorial | 0.0
- 2: C1-C2-O3-C4 81°; C2-O3-C4-C5 -135°; C4-C5-C6-O7 25°; C5-C6-N8-C9 16°; C6-N8-C9-C10 -162°; O3 on C4 axial; C6 on C5 axial; F19 on C18 equatorial; N8 on C9 equatorial | 1.8
- 3: C1-C2-O3-C4 162°; C2-O3-C4-C5 -164°; C4-C5-C6-O7 96°; C5-C6-N8-C9 165°; C6-N8-C9-C10 58°; O3 on C4 axial; C6 on C5 axial; F19 on C18 equatorial; N8 on C9 equatorial | 8.0
- 4: C1-C2-O3-C4 -178°; C2-O3-C4-C5 -144°; C4-C5-C6-O7 6°; C5-C6-N8-C9 -174°; C6-N8-C9-C10 -110° | 10.1
- 5: C1-C2-O3-C4 165°; C2-O3-C4-C5 -163°; C4-C5-C6-O7 112°; C5-C6-N8-C9 179°; C6-N8-C9-C10 -88° | 13.0

**CCO[C@@H]1[C@H](F)CCC[C@@H]1C(=O)N[C@@H]1CCCCS1**

- 1: C1-C2-O3-C4 -178°; C2-O3-C4-C5 -95°; C9-C10-C11-O12 105°; C10-C11-N13-C14 -177°; C11-N13-C14-C15 -78°; O3 on C4 axial; F6 on C5 equatorial; C11 on C10 equatorial; N13 on C14 axial; hydrogen bond N13-H···O3 1.98 Å | 0.0
- 2: C1-C2-O3-C4 174°; C2-O3-C4-C5 -164°; C9-C10-C11-O12 106°; C10-C11-N13-C14 -175°; C11-N13-C14-C15 -143° | 28.9
- 3: C1-C2-O3-C4 -174°; C2-O3-C4-C5 -93°; C9-C10-C11-O12 3°; C10-C11-N13-C14 174°; C11-N13-C14-C15 -79° | 31.1
- 4: C1-C2-O3-C4 -63°; C2-O3-C4-C5 -79°; C9-C10-C11-O12 102°; C10-C11-N13-C14 -177°; C11-N13-C14-C15 -139°; hydrogen bond N13-H···O3 1.98 Å | 32.0
- 5: C1-C2-O3-C4 78°; C2-O3-C4-C5 -123°; C9-C10-C11-O12 150°; C10-C11-N13-C14 -175°; C11-N13-C14-C15 -141° | 34.6